Effects of one substituent, computed (isolated molecules, 298.15 K, ±2 kJ/mol):

**Bond dissociation enthalpy**

substituent: molecule; product; bond dissociation enthalpy (kJ/mol)
- cyclobutyl: CC(=O)OCC(=O)CC(O)C1CCC1; [CH2]OC(C)=O + O=[C]CC(O)C1CCC1; 347
- hydroxymethyl: CC(=O)OCC(=O)CC(O)CO; [CH2]OC(C)=O + O=[C]CC(O)CO; 348
- silyl: CC(=O)OCC(=O)CC(O)[SiH3]; [CH2]OC(C)=O + O=[C]CC(O)[SiH3]; 348
- propargyl: C#CCC(O)CC(=O)COC(C)=O; C#CCC(O)C[C]=O + [CH2]OC(C)=O; 349
- H: CC(=O)OCC(=O)CCO; [CH2]OC(C)=O + O=[C]CCO; 352
- fluoro: CC(=O)OCC(=O)CC(O)F; [CH2]OC(C)=O + O=[C]CC(O)F; 352

- dimethylamino: CN(C)c1ccc2nc(N)[nH]c2c1; CN(C)c1c[c]c2nc(N)[nH]c2c1 + [H]; 477
- tert-butyl: CC(C)(C)c1ccc2nc(N)[nH]c2c1; CC(C)(C)c1c[c]c2nc(N)[nH]c2c1 + [H]; 477
- isopropyl: CC(C)c1ccc2nc(N)[nH]c2c1; CC(C)c1c[c]c2nc(N)[nH]c2c1 + [H]; 478
- cyclopropyl: Nc1nc2ccc(C3CC3)cc2[nH]1; Nc1nc2[c]cc(C3CC3)cc2[nH]1 + [H]; 478
- methyl: Cc1ccc2nc(N)[nH]c2c1; Cc1c[c]c2nc(N)[nH]c2c1 + [H]; 478
- ethyl: CCc1ccc2nc(N)[nH]c2c1; CCc1c[c]c2nc(N)[nH]c2c1 + [H]; 478
- amino: Nc1ccc2nc(N)[nH]c2c1; Nc1c[c]c2nc(N)[nH]c2c1 + [H]; 478
- benzyl: Nc1nc2ccc(Cc3ccccc3)cc2[nH]1; Nc1nc2[c]cc(Cc3ccccc3)cc2[nH]1 + [H]; 478
- methoxy: COc1ccc2nc(N)[nH]c2c1; COc1c[c]c2nc(N)[nH]c2c1 + [H]; 478
- aminomethyl: NCc1ccc2nc(N)[nH]c2c1; NCc1c[c]c2nc(N)[nH]c2c1 + [H]; 478
- methylthio: CSc1ccc2nc(N)[nH]c2c1; CSc1c[c]c2nc(N)[nH]c2c1 + [H]; 478
- phenyl: Nc1nc2ccc(-c3ccccc3)cc2[nH]1; Nc1nc2[c]cc(-c3ccccc3)cc2[nH]1 + [H]; 478
- vinyl: C=Cc1ccc2nc(N)[nH]c2c1; C=Cc1c[c]c2nc(N)[nH]c2c1 + [H]; 478
- H: Nc1nc2ccccc2[nH]1; Nc1nc2[c]cccc2[nH]1 + [H]; 479
- mercapto: Nc1nc2ccc(S)cc2[nH]1; Nc1nc2[c]cc(S)cc2[nH]1 + [H]; 479
- hydroxymethyl: Nc1nc2ccc(CO)cc2[nH]1; Nc1nc2[c]cc(CO)cc2[nH]1 + [H]; 479
- hydroxy: Nc1nc2ccc(O)cc2[nH]1; Nc1nc2[c]cc(O)cc2[nH]1 + [H]; 479
- acetamido: CC(=O)Nc1ccc2nc(N)[nH]c2c1; CC(=O)Nc1c[c]c2nc(N)[nH]c2c1 + [H]; 479
- bromo: Nc1nc2ccc(Br)cc2[nH]1; Nc1nc2[c]cc(Br)cc2[nH]1 + [H]; 479
- ethynyl: C#Cc1ccc2nc(N)[nH]c2c1; C#Cc1c[c]c2nc(N)[nH]c2c1 + [H]; 480
- chloro: Nc1nc2ccc(Cl)cc2[nH]1; Nc1nc2[c]cc(Cl)cc2[nH]1 + [H]; 480
- carbamoyl: NC(=O)c1ccc2nc(N)[nH]c2c1; NC(=O)c1c[c]c2nc(N)[nH]c2c1 + [H]; 480
- acetyl: CC(=O)c1ccc2nc(N)[nH]c2c1; CC(=O)c1c[c]c2nc(N)[nH]c2c1 + [H]; 480
- methoxycarbonyl: COC(=O)c1ccc2nc(N)[nH]c2c1; COC(=O)c1c[c]c2nc(N)[nH]c2c1 + [H]; 480
- acetoxy: CC(=O)Oc1ccc2nc(N)[nH]c2c1; CC(=O)Oc1c[c]c2nc(N)[nH]c2c1 + [H]; 480
- fluoro: Nc1nc2ccc(F)cc2[nH]1; Nc1nc2[c]cc(F)cc2[nH]1 + [H]; 480
- carboxy: Nc1nc2ccc(C(=O)O)cc2[nH]1; Nc1nc2[c]cc(C(=O)O)cc2[nH]1 + [H]; 480
- formyl: Nc1nc2ccc(C=O)cc2[nH]1; Nc1nc2[c]cc(C=O)cc2[nH]1 + [H]; 481
- methylsulfonyl: CS(=O)(=O)c1ccc2nc(N)[nH]c2c1; CS(=O)(=O)c1c[c]c2nc(N)[nH]c2c1 + [H]; 481
- trifluoromethyl: Nc1nc2ccc(C(F)(F)F)cc2[nH]1; Nc1nc2[c]cc(C(F)(F)F)cc2[nH]1 + [H]; 481
- cyano: N#Cc1ccc2nc(N)[nH]c2c1; N#Cc1c[c]c2nc(N)[nH]c2c1 + [H]; 482
- nitro: Nc1nc2ccc([N+](=O)[O-])cc2[nH]1; Nc1nc2[c]cc([N+](=O)[O-])cc2[nH]1 + [H]; 482

**Imine formation with methylamine with CN**

substituent: molecule; product; reaction enthalpy (kJ/mol)
- ethynyl: C#CC(=O)C[N+](=O)[O-]; C#CC(C[N+](=O)[O-])=NC + O; -37
- H: O=CC[N+](=O)[O-]; CN=CC[N+](=O)[O-] + O; -31
- difluoromethyl: O=C(C[N+](=O)[O-])C(F)F; CN=C(C[N+](=O)[O-])C(F)F + O; -31
- cyanomethyl: N#CCC(=O)C[N+](=O)[O-]; CN=C(CC#N)C[N+](=O)[O-] + O; -19
- propargyl: C#CCC(=O)C[N+](=O)[O-]; C#CCC(C[N+](=O)[O-])=NC + O; -12
- benzyl: O=C(Cc1ccccc1)C[N+](=O)[O-]; CN=C(Cc1ccccc1)C[N+](=O)[O-] + O; -9